A distorted molecule: calculated forces (kJ/mol/Å, ±0.9) and positions (Å); atoms in the order of the SMILES, hydrogens last

CN(C)CC(=O)NCc1ccc([N+](=O)[O-])cc1:

Energy above the relaxed shape: 62.1 kJ/mol

atom Fx Fy Fz x y z
C1 45.9 -107.1 7.9 -0.566 3.822 1.278
N2 -36.4 78.0 -69.4 -0.388 3.088 0.012
C3 131.8 19.2 117.7 -0.300 4.053 -1.110
C4 -180.4 86.7 139.3 -1.486 2.190 -0.253
C5 50.6 -51.1 116.5 -1.450 0.898 0.510
O6 10.6 1.6 -31.9 -2.447 0.229 0.738
N7 -84.7 -46.6 -4.6 -0.206 0.572 0.973
C8 -254.0 -73.1 -87.7 0.103 -0.657 1.672
C9 -70.1 -19.9 -136.3 0.451 -1.794 0.737
C10 67.8 22.4 81.1 -0.504 -2.309 -0.195
C11 -260.1 193.3 111.4 -0.165 -3.342 -1.087
C12 365.8 -58.7 -1.5 1.078 -3.811 -1.035
N13 -68.5 -244.1 -180.3 1.480 -4.833 -1.970
O14 97.3 98.9 103.5 0.591 -5.326 -2.715
O15 -50.2 74.2 35.1 2.638 -5.255 -1.994
C16 -390.6 171.4 57.3 2.115 -3.319 -0.217
C17 151.8 -41.5 71.7 1.739 -2.289 0.666
H18 -14.2 18.0 -15.7 -0.637 3.087 2.090
H19 10.8 34.7 2.7 0.345 4.375 1.457
H20 -15.2 2.9 -27.8 -1.430 4.486 1.328
H21 -15.7 -5.3 -22.5 -0.104 3.518 -2.028
H22 -46.9 -13.5 -33.5 0.591 4.672 -0.884
H23 -18.5 -19.6 -4.4 -1.158 4.727 -1.193
H24 21.3 -10.9 -113.1 -1.556 1.921 -1.275
H25 92.4 -52.2 -26.0 -2.490 2.671 -0.001
H26 88.1 68.1 -33.0 0.508 1.199 0.718
H27 115.2 21.5 89.9 0.844 -0.487 2.391
H28 64.1 21.8 -15.9 -0.841 -0.943 2.191
H29 -10.4 -6.5 -9.7 -1.500 -1.892 -0.171
H30 11.3 -25.8 -29.6 -0.931 -3.718 -1.735
H31 239.9 -100.8 -15.8 3.047 -3.716 -0.239
H32 -48.7 -36.1 -75.4 2.482 -1.889 1.396